Enthalpies of isomers (calculated, isolated molecules, 298.15 K, machine-learned potential, ±0.016 eV)

C7H15NO2

{"isomer": "CN(C)[C@@H]1CCC[C@@H](O)O1", "enthalpy_above_the_lowest_of_these_ev": 0.000}
{"isomer": "CC(C)[C@@](N)(O)C[C@H]1CO1", "enthalpy_above_the_lowest_of_these_ev": 0.536}
{"isomer": "CCN1CCO[C@@H](OC)C1", "enthalpy_above_the_lowest_of_these_ev": 0.649}
{"isomer": "CN(C)CO/C=C\\CCO", "enthalpy_above_the_lowest_of_these_ev": 1.181}

C12H19N5O3

{"isomer": "O=[N+]([O-])c1nnc(C[C@@H]2NCN[C@@H]3CCCCC[C@@H]23)o1", "enthalpy_above_the_lowest_of_these_ev": 0.000}
{"isomer": "O=[N+]([O-])c1nnc(C[C@@H]2NCN[C@H]3CCCCC[C@H]32)o1", "enthalpy_above_the_lowest_of_these_ev": 0.033}
{"isomer": "O=[N+]([O-])c1nnc(C[C@@H]2NCN[C@@H]3CCCCC[C@H]23)o1", "enthalpy_above_the_lowest_of_these_ev": 0.091}
{"isomer": "O=[N+]([O-])c1nnc(C[C@@H]2NCN[C@H]3CCCCC[C@@H]32)o1", "enthalpy_above_the_lowest_of_these_ev": 0.102}

C7H8S

{"isomer": "c1scc2c1CCC2", "enthalpy_above_the_lowest_of_these_ev": 0.000}
{"isomer": "c1cc(C2CC2)cs1", "enthalpy_above_the_lowest_of_these_ev": 0.853}
{"isomer": "C#C/C=C\\SCC=C", "enthalpy_above_the_lowest_of_these_ev": 2.731}
{"isomer": "C#C/C(=C\\S)C1CC1", "enthalpy_above_the_lowest_of_these_ev": 2.829}
{"isomer": "CC#C[C@@H]1C=C(S)C1", "enthalpy_above_the_lowest_of_these_ev": 2.833}